Calculated positions (Å) and forces (eV/Å, ±0.009), a distorted molecule. Atoms in the order of the SMILES, hydrogens last

**C=C(C)[C@H]1C[C@@H]1/C=C\C(C)(C)C**

Energy above the relaxed shape: 6.058 eV

atom x y z Fx Fy Fz
C1 0.767 -0.649 2.987 1.433 0.716 -1.709
C2 -0.544 -0.274 3.004 7.995 -0.833 1.323
C3 -1.165 -0.138 4.221 -4.358 0.692 7.911
C4 -1.206 0.050 1.879 -6.185 -1.349 -5.643
C5 -1.535 1.376 1.335 -1.868 3.233 -0.619
C6 -0.755 0.440 0.471 0.967 -0.064 1.152
C7 -1.419 -0.096 -0.733 16.042 3.322 -2.036
C8 -0.606 -0.339 -1.808 -6.634 -1.808 -3.519
C9 0.749 -0.140 -2.363 0.208 -2.773 4.684
C10 1.759 -1.128 -1.502 -2.701 3.238 2.247
C11 0.860 -0.610 -3.699 0.846 -1.892 -3.364
C12 1.076 1.240 -2.172 5.336 3.280 -1.854
H13 1.344 -0.662 1.949 -1.229 -0.218 2.419
H14 1.393 -0.719 3.918 -0.907 -0.240 -1.108
H15 -0.665 -0.240 5.319 -0.073 -0.878 -2.976
H16 -1.561 0.894 4.571 -0.047 -1.183 -1.744
H17 -2.061 -0.878 4.212 1.023 1.374 0.472
H18 -2.100 -0.633 1.747 0.621 0.601 0.291
H19 -1.031 2.217 1.815 0.170 -0.244 -0.265
H20 -2.599 1.793 0.919 2.434 -1.672 1.240
H21 0.320 0.511 0.440 -0.032 0.646 -0.216
H22 -2.245 -0.329 -0.561 -13.112 -3.693 1.272
H23 -1.393 -0.713 -2.837 2.130 0.755 3.017
H24 2.700 -0.966 -1.940 1.543 0.211 -0.037
H25 1.642 -0.713 -0.342 0.817 -1.613 -2.991
H26 1.457 -2.148 -1.648 -0.273 -0.372 0.325
H27 0.516 -1.668 -3.846 0.575 0.783 0.388
H28 1.889 -0.482 -4.107 -0.483 -0.330 0.449
H29 0.258 -0.067 -4.372 -0.963 0.934 -0.842
H30 2.237 1.336 -2.540 -2.312 0.007 0.346
H31 1.263 1.589 -1.184 -0.753 0.073 1.006
H32 0.568 2.013 -2.777 -0.211 -0.698 0.379